Calculated effects of one substituent (isolated molecules, 298.15 K, ±0.6 kcal/mol):

**Bond dissociation enthalpy**

| substituent | molecule | product | bond dissociation enthalpy (kcal/mol) |
| --- | --- | --- | --- |
| hydroxy | Oc1nc2ccc(Cc3ccccc3)cc2[nH]1 | Oc1nc2[c]cc(Cc3ccccc3)cc2[nH]1 + [H] | 114.3 |
| ethyl | CCc1nc2ccc(Cc3ccccc3)cc2[nH]1 | CCc1nc2[c]cc(Cc3ccccc3)cc2[nH]1 + [H] | 114.3 |
| methoxy | COc1nc2ccc(Cc3ccccc3)cc2[nH]1 | COc1nc2[c]cc(Cc3ccccc3)cc2[nH]1 + [H] | 114.3 |
| vinyl | C=Cc1nc2ccc(Cc3ccccc3)cc2[nH]1 | C=Cc1nc2[c]cc(Cc3ccccc3)cc2[nH]1 + [H] | 114.4 |
| formyl | O=Cc1nc2ccc(Cc3ccccc3)cc2[nH]1 | O=Cc1nc2[c]cc(Cc3ccccc3)cc2[nH]1 + [H] | 114.5 |
| cyano | N#Cc1nc2ccc(Cc3ccccc3)cc2[nH]1 | N#Cc1nc2[c]cc(Cc3ccccc3)cc2[nH]1 + [H] | 114.9 |
| chloro | Clc1nc2ccc(Cc3ccccc3)cc2[nH]1 | Clc1nc2[c]cc(Cc3ccccc3)cc2[nH]1 + [H] | 114.4 |
| mercapto | Sc1nc2ccc(Cc3ccccc3)cc2[nH]1 | Sc1nc2[c]cc(Cc3ccccc3)cc2[nH]1 + [H] | 114.5 |

**Proton affinity**

| substituent | molecule | product | proton affinity (kcal/mol) |
| --- | --- | --- | --- |
| acetamido | CC(=O)Nc1ccncc1C(N)=O | CC(=O)Nc1cc[nH+]cc1C(N)=O | 227.0 |
| fluoro | NC(=O)c1cnccc1F | NC(=O)c1c[nH+]ccc1F | 217.5 |
| methoxycarbonyl | COC(=O)c1ccncc1C(N)=O | COC(=O)c1cc[nH+]cc1C(N)=O | 220.4 |
| formyl | NC(=O)c1cnccc1C=O | NC(=O)c1c[nH+]ccc1C=O | 214.3 |
| methoxy | COc1ccncc1C(N)=O | COc1cc[nH+]cc1C(N)=O | 227.8 |
| cyano | N#Cc1ccncc1C(N)=O | N#Cc1cc[nH+]cc1C(N)=O | 210.7 |
| hydroxy | NC(=O)c1cnccc1O | NC(=O)c1c[nH+]ccc1O | 223.6 |
| acetoxy | CC(=O)Oc1ccncc1C(N)=O | CC(=O)Oc1cc[nH+]cc1C(N)=O | 223.0 |

| substituent | molecule | product | proton affinity (kcal/mol) |
| --- | --- | --- | --- |
| ethynyl | C#CCC(C)OC(=O)CB(O)O | C#CCC(C)OC(=[OH+])CB(O)O | 206.7 |
| cyclobutyl | CC(CC1CCC1)OC(=O)CB(O)O | CC(CC1CCC1)OC(=[OH+])CB(O)O | 209.6 |
| acetamido | CC(=O)NCC(C)OC(=O)CB(O)O | CC(=O)NCC(C)OC(=[OH+])CB(O)O | 216.7 |
| phenoxy | CC(COc1ccccc1)OC(=O)CB(O)O | CC(COc1ccccc1)OC(=[OH+])CB(O)O | 209.9 |
| dimethylamino | CC(CN(C)C)OC(=O)CB(O)O | CC(CN(C)C)OC(=[OH+])CB(O)O | 208.0 |
| chloromethyl | CC(CCCl)OC(=O)CB(O)O | CC(CCCl)OC(=[OH+])CB(O)O | 209.9 |
| mercapto | CC(CS)OC(=O)CB(O)O | CC(CS)OC(=[OH+])CB(O)O | 208.2 |
| H | CC(C)OC(=O)CB(O)O | CC(C)OC(=[OH+])CB(O)O | 208.7 |